## Computed conformers (isolated molecules, atoms numbered as in the SMILES, hydrogens last, ±0.004 eV)

### COC1(S[C@H](C)C#N)CC1

conformer: shape | relative energy (eV)
- 1: C1-O2-C3-S4 70°; O2-C3-S4-C5 64°; C3-S4-C5-C6 -168° | 0.000
- 2: C1-O2-C3-S4 -67°; O2-C3-S4-C5 -61°; C3-S4-C5-C6 -158° | 0.038
- 3: C1-O2-C3-S4 68°; O2-C3-S4-C5 54°; C3-S4-C5-C6 49° | 0.044
- 4: C1-O2-C3-S4 67°; O2-C3-S4-C5 71°; C3-S4-C5-C6 -82° | 0.059
- 5: C1-O2-C3-S4 71°; O2-C3-S4-C5 -116°; C3-S4-C5-C6 -179° | 0.137

### CO[C@]12CCC[C@]1(/N=C/[C@@H]1NC[C@@H](Br)C[C@@H]1P(C)C)COCC2

- 1: C1-O2-C3-C4 -77°; C6-C7-N8-C9 -65°; N8-C9-C10-N11 -156°; C15-C16-P17-C18 -21°; O2 on C3 axial; C4 on C3 equatorial; C6 on C7 equatorial; N8 on C7 axial; C9 on C10 equatorial; Br14 on C13 equatorial; P17 on C16 axial | 0.000
- 2: C1-O2-C3-C4 -57°; C6-C7-N8-C9 -66°; N8-C9-C10-N11 124°; C15-C16-P17-C18 -170° | 0.157
- 3: C1-O2-C3-C4 -58°; C6-C7-N8-C9 -61°; N8-C9-C10-N11 29°; C15-C16-P17-C18 174° | 0.222
- 4: C1-O2-C3-C4 -56°; C6-C7-N8-C9 -62°; N8-C9-C10-N11 -119°; C15-C16-P17-C18 173° | 0.232
- 5: C1-O2-C3-C4 -77°; C6-C7-N8-C9 -123°; N8-C9-C10-N11 -141°; C15-C16-P17-C18 41° | 0.256